Computed positions (Å), relaxed molecules. Atoms in the order of the SMILES, hydrogens last

C/N=C(/CSC)Cc1ccccc1

{"atoms": ["C", "N", "C", "C", "S", "C", "C", "C", "C", "C", "C", "C", "C", "H", "H", "H", "H", "H", "H", "H", "H", "H", "H", "H", "H", "H", "H", "H"],
 "positions": [[2.228, 0.38, -1.906], [0.92, 0.997, -1.727], [0.313, 0.85, -0.616], [-1.022, 1.52, -0.458], [-0.898, 3.008, 0.571], [0.002, 4.069, -0.572], [0.799, 0.075, 0.588], [-0.029, -1.166, 0.823], [-0.526, -1.462, 2.09], [-1.274, -2.614, 2.311], [-1.54, -3.485, 1.261], [-1.055, -3.195, -0.01], [-0.308, -2.043, -0.228], [2.548, 0.536, -2.932], [2.209, -0.696, -1.713], [2.974, 0.828, -1.247], [-1.421, 1.786, -1.434], [-1.725, 0.866, 0.059], [0.221, 4.99, -0.039], [0.93, 3.6, -0.889], [-0.608, 4.294, -1.444], [1.847, -0.195, 0.472], [0.725, 0.727, 1.46], [-0.326, -0.784, 2.91], [-1.651, -2.827, 3.302], [-2.123, -4.379, 1.43], [-1.264, -3.863, -0.835], [0.054, -1.818, -1.223]]}

Double bond: N2=C3
Aromatic bonds: C8:C9, C8:C13, C9:C10, C10:C11, C11:C12, C12:C13

O=C[C@H](O)/C=C/[N+](=O)[O-]

{"atoms": ["O", "C", "C", "O", "C", "C", "N", "O", "O", "H", "H", "H", "H", "H"],
 "positions": [[2.335, -1.836, 0.335], [1.163, -1.72, 0.588], [0.204, -1.117, -0.424], [0.891, -0.713, -1.566], [-0.559, 0.002, 0.213], [-0.516, 1.242, -0.255], [-1.279, 2.293, 0.404], [-1.955, 2.012, 1.383], [-1.179, 3.409, -0.088], [0.737, -2.046, 1.549], [-0.516, -1.914, -0.667], [1.81, -0.982, -1.438], [-1.173, -0.213, 1.078], [0.037, 1.584, -1.111]]}

Double bonds: O1=C2, C5=C6, N7=O8